Computed enthalpies of isomers (gas phase, 298.15 K)

C9H18OSi (±0.9 kJ/mol):

isomer,enthalpy above the lowest of these (kJ/mol)
CC(=O)C/C=C(\C)[Si](C)(C)C,0
CC(=O)C/C=C(/C)[Si](C)(C)C,5

C8H11FO (±0.8 kJ/mol):

isomer,enthalpy above the lowest of these (kJ/mol)
O=C(/C=C/CC1CC1)CF,0
O=C(/C=C\CC1CC1)CF,9

C13H17NO4S (±3 kJ/mol):

isomer,enthalpy above the lowest of these (kJ/mol)
COc1cc(SC)c(C(=O)OC(N)=O)c(C(C)C)c1,0
CS(=O)(=O)COCC(=O)c1nccc2c1CCCC2,124
Cc1cccc(NS(=O)(=O)[C@@H]2C[C@H]3COC[C@H]3O2)c1,124
CC(C)(C)[C@@]1(OC(=O)[C@](N)(C=O)c2ccsc2)CO1,171
C#Cc1c(S(C)(=O)=O)coc1NC(=O)CC(C)(C)C,268

C17H27NO3S2 (±1.4 kJ/mol):

isomer,enthalpy above the lowest of these (kJ/mol)
O=C(O[C@@]12OCCCC[C@@H]1NCS2)[C@@H]1CC[C@@H]2CCCC[C@H]2S1,0
O=C(O[C@@]12OCCCC[C@@H]1NCS2)[C@H]1CC[C@@H]2CCCC[C@@H]2S1,2
O=C(O[C@@]12OCCCC[C@@H]1NCS2)[C@H]1CC[C@@H]2CCCC[C@H]2S1,7
O=C(O[C@@]12OCCCC[C@@H]1NCS2)[C@H]1CC[C@H]2CCCC[C@H]2S1,22